Calculated bond dissociation enthalpies (gas phase, 298.15 K, some bonds left out, ±0.5 kcal/mol)

**CC(C)(C)CC(=O)F**

bond: radicals formed | bond dissociation enthalpy (kcal/mol)
- C-C: methyl radical, [CH3] + C[C](C)CC(=O)F | 87.0
- C-C: tert-butyl radical, C[C](C)C + [CH2]C(=O)F | 82.7
- C-C: [CH2]C(C)(C)C + O=[C]F | 96.5
- C-F: CC(C)(C)C[C]=O + fluorine atom, [F] | 120.7
- C-H: [CH2]C(C)(C)CC(=O)F + hydrogen atom, [H] | 102.8
- C-H: CC(C)(C)[CH]C(=O)F + hydrogen atom, [H] | 93.9

**Fc1cc(F)c(S)cn1**

- C-F: fluorine atom, [F] + Fc1c[c]ncc1S | 126.0
- C-F: Fc1c[c]c(S)cn1 + fluorine atom, [F] | 126.5
- C-S: Fc1[c]cnc(F)c1 + sulfanyl radical, [SH] | 90.3
- C-H: Fc1[c]c(F)c(S)cn1 + hydrogen atom, [H] | 117.4
- S-H: Fc1cc(F)c([S])cn1 + hydrogen atom, [H] | 81.1
- C-H: Fc1cc(F)c(S)[c]n1 + hydrogen atom, [H] | 109.3

**CC(Br)C1CC1**

- C-C: methyl radical, [CH3] + Br[CH]C1CC1 | 87.8
- C-Br: C[CH]C1CC1 + bromine atom, [Br] | 70.0
- C-C: C[CH]Br + [CH]1CC1 | 98.7
- C-H: [CH2]C(Br)C1CC1 + hydrogen atom, [H] | 99.9
- C-H: C[C](Br)C1CC1 + hydrogen atom, [H] | 96.0
- C-H: CC(Br)[C]1CC1 + hydrogen atom, [H] | 104.4
- C-H: CC(Br)C1[CH]C1 + hydrogen atom, [H] | 109.0

**O=NC(S)CCCO**

- C-N: [N]=O + OCCC[CH]S | 34.2
- C-S: O=N[CH]CCCO + sulfanyl radical, [SH] | 45.1
- C-C: O=N[CH]S + [CH2]CCO | 59.3
- C-C: [CH2]C(S)N=O + [CH2]CO | 89.0
- C-C: [CH2]CC(S)N=O + [CH2]O | 86.9
- C-O: [CH2]CCC(S)N=O + hydroxyl radical, [OH] | 94.2
- C-H: O=N[C](S)CCCO + hydrogen atom, [H] | 66.9
- S-H: O=NC([S])CCCO + hydrogen atom, [H] | 87.8
- C-H: O=NC(S)C[CH]CO + hydrogen atom, [H] | 100.1
- C-H: O=NC(S)CC[CH]O + hydrogen atom, [H] | 94.8
- O-H: [O]CCCC(S)N=O + hydrogen atom, [H] | 105.6

**C=CC=Nc1cccs1**

- C-C: vinyl radical, [CH]=C + [CH]=Nc1cccs1 | 104.4
- C-N: C=CC=[N] + [c]1cccs1 | 95.8
- C-H: [CH]=CC=Nc1cccs1 + hydrogen atom, [H] | 110.9
- C-H: C=[C]C=Nc1cccs1 + hydrogen atom, [H] | 99.9
- C-H: C=C[C]=Nc1cccs1 + hydrogen atom, [H] | 99.1
- C-H: C=CC=Nc1[c]ccs1 + hydrogen atom, [H] | 115.2
- C-H: C=CC=Nc1c[c]cs1 + hydrogen atom, [H] | 115.0
- C-H: C=CC=Nc1cc[c]s1 + hydrogen atom, [H] | 117.5

**ON=CC1CNCN1**

- N-O: hydroxyl radical, [OH] + [N]=CC1CNCN1 | 61.9
- C-C: [CH]=NO + [CH]1CNCN1 | 90.7
- O-H: [O]N=CC1CNCN1 + hydrogen atom, [H] | 84.3
- C-H: ON=[C]C1CNCN1 + hydrogen atom, [H] | 104.7
- C-H: ON=C[C]1CNCN1 + hydrogen atom, [H] | 75.5
- C-H: ON=CC1[CH]NCN1 + hydrogen atom, [H] | 93.9
- N-H: ON=CC1C[N]CN1 + hydrogen atom, [H] | 93.2
- C-H: ON=CC1CN[CH]N1 + hydrogen atom, [H] | 91.0
- N-H: ON=CC1CNC[N]1 + hydrogen atom, [H] | 93.7

**C#CC1CCC(C#N)N1**

- C-C: [C]#C + N#CC1CC[CH]N1 | 115.8
- C-C: C#CC1CC[CH]N1 + [C]#N | 110.9
- C-H: [C]#CC1CCC(C#N)N1 + hydrogen atom, [H] | 132.8
- C-H: C#C[C]1CCC(C#N)N1 + hydrogen atom, [H] | 79.7
- C-H: C#CC1[CH]CC(C#N)N1 + hydrogen atom, [H] | 99.1
- C-H: C#CC1C[CH]C(C#N)N1 + hydrogen atom, [H] | 99.0
- C-H: C#CC1CC[C](C#N)N1 + hydrogen atom, [H] | 80.8
- N-H: C#CC1CCC(C#N)[N]1 + hydrogen atom, [H] | 97.3

**C=CC(=O)OCC#CC**

- C-C: vinyl radical, [CH]=C + CC#CCO[C]=O | 104.8
- C-O: C=C[C]=O + CC#CC[O] | 99.7
- C-O: C=CC([O])=O + [CH2]C#CC | 75.3
- C-C: [CH2]OC(=O)C=C + [C]#CC | 120.7
- C-C: [C]#CCOC(=O)C=C + methyl radical, [CH3] | 126.7
- C-H: [CH]=CC(=O)OCC#CC + hydrogen atom, [H] | 112.3
- C-H: C=[C]C(=O)OCC#CC + hydrogen atom, [H] | 112.4
- C-H: C=CC(=O)O[CH]C#CC + hydrogen atom, [H] | 87.0
- C-H: [CH2]C#CCOC(=O)C=C + hydrogen atom, [H] | 91.6